**Bond lengths and angles (calculated, isolated molecules, atoms numbered as in the SMILES, hydrogens last)**

Nc1ccc(C[C@@H](F)c2ccco2)cc1

bond: length (Å)
N1-C2: 1.398
C2:C3: 1.395
C3:C4: 1.389
C4:C5: 1.394
C5-C6: 1.504
C6-C7: 1.522
C7-F8: 1.397
C7-C9: 1.481
C9:C10: 1.356
C10:C11: 1.431
C11:C12: 1.355
C12:O13: 1.358
C5:C14: 1.395
C14:C15: 1.388
C15:C2: 1.396
O13:C9: 1.363
N1-H16: 1.006
N1-H17: 1.006
C3-H18: 1.083
C4-H19: 1.083
C6-H20: 1.090
C6-H21: 1.090
C7-H22: 1.091
C10-H23: 1.075
C11-H24: 1.075
C12-H25: 1.074
C14-H26: 1.083
C15-H27: 1.082

angle: value (degrees)
N1-C2-C3: 120.7
N1-C2-C15: 120.6
C3-C2-C15: 118.6
C2-C3-C4: 120.4
C3-C4-C5: 121.4
C4-C5-C6: 120.8
C4-C5-C14: 117.8
C6-C5-C14: 121.3
C5-C6-C7: 111.4
C6-C7-F8: 108.1
C6-C7-C9: 113.6
F8-C7-C9: 109.6
C7-C9-C10: 132.5
C7-C9-O13: 117.2

O=C(/C=C(\O)c1ccccc1)CF

bond: length (Å)
O1=C2: 1.242
C2-C3: 1.429
C3=C4: 1.371
C4-O5: 1.323
C4-C6: 1.472
C6:C7: 1.397
C7:C8: 1.389
C8:C9: 1.390
C9:C10: 1.392
C10:C11: 1.387
C2-C12: 1.511
C12-F13: 1.380
C11:C6: 1.397
C3-H14: 1.075
O5-H15: 0.996
C7-H16: 1.079
C8-H17: 1.080
C9-H18: 1.081
C10-H19: 1.080
C11-H20: 1.080
C12-H21: 1.089
C12-H22: 1.089

angle: value (degrees)
O1-C2-C3: 124.0
O1-C2-C12: 116.2
C3-C2-C12: 119.8
C2-C3-C4: 119.7
C3-C4-O5: 121.4
C3-C4-C6: 124.2
O5-C4-C6: 114.4
C4-C6-C7: 119.3
C4-C6-C11: 121.4
C7-C6-C11: 119.3
C6-C7-C8: 120.2
C7-C8-C9: 120.2
C8-C9-C10: 119.9
C9-C10-C11: 120.1

COCOCc1ccc(Cl)cc1

bond: length (Å)
C1-O2: 1.417
O2-C3: 1.395
C3-O4: 1.403
O4-C5: 1.424
C5-C6: 1.506
C6:C7: 1.390
C7:C8: 1.392
C8:C9: 1.386
C9-Cl10: 1.732
C9:C11: 1.391
C11:C12: 1.387
C12:C6: 1.396
C1-H13: 1.085
C1-H14: 1.093
C1-H15: 1.090
C3-H16: 1.091
C3-H17: 1.092
C5-H18: 1.088
C5-H19: 1.092
C7-H20: 1.082
C8-H21: 1.080
C11-H22: 1.080
C12-H23: 1.082

angle: value (degrees)
C1-O2-C3: 112.5
O2-C3-O4: 113.1
C3-O4-C5: 112.9
O4-C5-C6: 112.6
C5-C6-C7: 121.1
C5-C6-C12: 120.0
C7-C6-C12: 118.9
C6-C7-C8: 121.0
C7-C8-C9: 119.0
C8-C9-Cl10: 119.5
C8-C9-C11: 121.2
Cl10-C9-C11: 119.3
C9-C11-C12: 119.1
C11-C12-C6: 120.9